Geometry and vibrations of C#CC[SiH2]OCO, C4H8O2Si (calculated, gas phase, Å, at the energy minimum):

15
C#CC[SiH2]OCO
C 1.197 1.560 -1.771
C 1.141 0.425 -1.366
C 1.021 -0.917 -0.817
Si 0.649 -0.899 1.030
O -0.347 0.324 1.475
C -1.676 0.459 1.039
O -1.810 0.233 -0.333
H 1.279 2.548 -2.153
H 1.947 -1.474 -0.978
H 0.221 -1.452 -1.329
H 1.889 -0.666 1.782
H 0.066 -2.213 1.376
H -1.988 1.465 1.317
H -2.312 -0.281 1.525
H -1.278 0.889 -0.797

Vibrational wavenumbers, cm⁻¹: 51, 84, 118, 141, 177, 251, 339, 437, 491, 568, 588, 613, 654, 661, 762, 777, 821, 924, 966, 974, 1067, 1096, 1157, 1179, 1204, 1282, 1407, 1441, 1455, 1548, 2163, 2238, 2286, 3045, 3053, 3101, 3107, 3462, 3775
Zero-point energy: 70.7 kcal/mol
Entropy at 298.15 K (vibrations below 60 cm^-1 counted as 60): 388.8 J/(mol K)
Rotational constants (GHz): 2.699, 1.861, 1.349